Calculated bond lengths and angles of C=C[C@@H](OC/C=C/COC)OC(C)=O (isolated molecules, atoms numbered as in the SMILES, hydrogens last):

bond: length (Å)
C1=C2: 1.330
C2-C3: 1.490
C3-O4: 1.386
O4-C5: 1.429
C5-C6: 1.495
C6=C7: 1.331
C7-C8: 1.500
C8-O9: 1.410
O9-C10: 1.413
C3-O11: 1.446
O11-C12: 1.348
C12-C13: 1.498
C12=O14: 1.206
C1-H15: 1.082
C1-H16: 1.080
C2-H17: 1.083
C3-H18: 1.091
C5-H19: 1.095
C5-H20: 1.089
C6-H21: 1.083
C7-H22: 1.086
C8-H23: 1.092
C8-H24: 1.097
C10-H25: 1.086
C10-H26: 1.093
C10-H27: 1.092
C13-H28: 1.086
C13-H29: 1.085
C13-H30: 1.091

angle: value (degrees)
C1-C2-C3: 122.4
C2-C3-O4: 108.8
C2-C3-O11: 108.2
O4-C3-O11: 107.8
C3-O4-C5: 114.2
O4-C5-C6: 113.1
C5-C6-C7: 122.7
C6-C7-C8: 125.1
C7-C8-O9: 114.0
C8-O9-C10: 112.4
C3-O11-C12: 117.5
O11-C12-C13: 110.6
O11-C12-O14: 124.2
C13-C12-O14: 125.1